**Vibrations, calculated (isolated molecules, harmonic)**

O=C(CS)C[C@@H](O)S, C4H8O2S2

Vibrational wavenumbers, cm⁻¹: 38, 62, 112, 174, 194, 245, 256, 299, 349, 392, 476, 546, 604, 625, 683, 746, 812, 848, 866, 949, 1008, 1023, 1110, 1128, 1216, 1231, 1261, 1285, 1300, 1401, 1447, 1465, 1475, 1752, 2699, 2714, 3039, 3075, 3109, 3112, 3153, 3709
Zero-point energy: 74.3 kcal/mol
Entropy at 298.15 K (vibrations below 60 cm^-1 counted as 60): 411.2 J/(mol K)
Rotational constants (GHz): 2.107, 0.960, 0.765

CC(=O)C[C@@H](Cl)C[SiH3], C5H11ClOSi

Vibrational wavenumbers, cm⁻¹: 44, 62, 92, 111, 123, 162, 174, 272, 292, 362, 441, 474, 533, 574, 620, 704, 763, 835, 843, 883, 945, 960, 963, 974, 990, 1078, 1119, 1157, 1186, 1220, 1260, 1284, 1359, 1392, 1405, 1446, 1457, 1474, 1486, 1772, 2248, 2251, 2271, 3032, 3038, 3046, 3081, 3086, 3116, 3118, 3165
Zero-point energy: 92.6 kcal/mol
Entropy at 298.15 K (vibrations below 60 cm^-1 counted as 60): 435.5 J/(mol K)
Rotational constants (GHz): 2.013, 0.777, 0.603

O=C(Cc1ccccc1)CP(=O)(O)O, C9H11O4P

Vibrational wavenumbers, cm⁻¹: 18, 29, 39, 84, 91, 115, 187, 212, 283, 306, 322, 344, 394, 410, 420, 455, 476, 505, 583, 624, 634, 659, 710, 758, 767, 822, 853, 860, 871, 898, 933, 951, 962, 990, 1009, 1019, 1034, 1051, 1089, 1118, 1143, 1161, 1175, 1202, 1220, 1224, 1305, 1309, 1337, 1357, 1367, 1436, 1472, 1489, 1534, 1634, 1653, 1740, 3051, 3056, 3119, 3126, 3172, 3177, 3190, 3200, 3210, 3552, 3846
Zero-point energy: 120.6 kcal/mol
Entropy at 298.15 K (vibrations below 60 cm^-1 counted as 60): 490.6 J/(mol K)
Rotational constants (GHz): 1.079, 0.399, 0.354

CCC#[N+][O-], C3H5NO

Vibrational wavenumbers, cm⁻¹: 63, 89, 264, 404, 480, 493, 744, 783, 999, 1093, 1113, 1300, 1332, 1393, 1422, 1492, 1506, 1515, 2398, 3056, 3060, 3098, 3139, 3144
Zero-point energy: 49.1 kcal/mol
Entropy at 298.15 K (vibrations below 60 cm^-1 counted as 60): 322.1 J/(mol K)
Rotational constants (GHz): 22.783, 2.341, 2.180

CN(C)[C@@H]1CCC[C@@]1(NC(=O)Nc1cc[nH]n1)[Si](C)(C)C, C14H27N5OSi

Vibrational wavenumbers, cm⁻¹: 17, 39, 56, 63, 69, 76, 92, 108, 113, 128, 150, 161, 177, 188, 196, 208, 219, 228, 233, 242, 252, 281, 292, 304, 319, 324, 346, 360, 403, 428, 439, 460, 477, 499, 542, 626, 641, 643, 658, 687, 691, 696, 707, 708, 746, 750, 761, 778, 782, 809, 838, 852, 856, 859, 867, 880, 924, 943, 950, 963, 1002, 1006, 1031, 1054, 1058, 1071, 1076, 1090, 1108, 1116, 1128, 1138, 1184, 1220, 1224, 1232, 1254, 1280, 1280, 1281, 1284, 1291, 1309, 1316, 1323, 1337, 1351, 1356, 1374, 1391, 1441, 1450, 1457, 1461, 1465, 1468, 1471, 1476, 1483, 1490, 1490, 1498, 1504, 1505, 1511, 1515, 1523, 1568, 1579, 1610, 1736, 2938, 2950, 2961, 3021, 3024, 3028, 3032, 3052, 3062, 3082, 3084, 3093, 3094, 3100, 3108, 3113, 3120, 3123, 3129, 3139, 3149, 3158, 3265, 3282, 3474, 3657, 3704
Zero-point energy: 258.6 kcal/mol
Entropy at 298.15 K (vibrations below 60 cm^-1 counted as 60): 676.9 J/(mol K)
Rotational constants (GHz): 0.408, 0.221, 0.187

CS[C@@H](O)CC(=O)CO, C5H10O3S

Vibrational wavenumbers, cm⁻¹: 28, 69, 85, 138, 145, 179, 200, 271, 324, 358, 397, 411, 475, 545, 563, 651, 746, 760, 834, 891, 974, 983, 1001, 1034, 1069, 1124, 1166, 1216, 1268, 1269, 1287, 1316, 1355, 1384, 1455, 1462, 1472, 1475, 1486, 1494, 1755, 2998, 3034, 3052, 3054, 3083, 3113, 3144, 3161, 3716, 3736
Zero-point energy: 96.1 kcal/mol
Entropy at 298.15 K (vibrations below 60 cm^-1 counted as 60): 431.0 J/(mol K)
Rotational constants (GHz): 2.463, 0.781, 0.700